# Computed reaction thermochemistry (gas phase, 298.15 K, ±0.8 kcal/mol)

| reaction | heat of reaction (kcal/mol) | ΔG (kcal/mol) |
| --- | --- | --- |
| COCCC(=O)C=C(O)NC(C)=O + Br (hydrogen bromide) → COCCC(=O)CC(O)(Br)NC(C)=O | -2.3 | 8.5 |
| COCCC(=O)C=C(O)NC(C)=O + CO (methanol) → COCCC(O)(C=C(O)NC(C)=O)OC | 0.7 | 13.5 |
| COCCC(=O)C=C(O)NC(C)=O + CN (methylamine) → CN=C(C=C(O)NC(C)=O)CCOC + O (water) | 1.7 | 2.2 |
| COCCC(=O)C=C(O)NC(C)=O + Br (hydrogen bromide) → COCCC(=O)C(Br)C(O)NC(C)=O | 3.7 | 13.5 |
| COCCC(=O)C=C(O)NC(C)=O + C=CC=C (1,3-butadiene) → COCCC(=O)C1CC=CCC1(O)NC(C)=O | -24.6 | -9.4 |
| COCCC(=O)C=C(O)NC(C)=O + [H][H] (hydrogen) → COCCC(=O)CC(O)NC(C)=O | -10.8 | -3.0 |
| COCCC(=O)C=C(O)NC(C)=O + O (water) → CC(=O)O (acetic acid) + COCCC(=O)C=C(N)O | -1.3 | -3.4 |
| COCCC(=O)C=C(O)NC(C)=O + BrBr (bromine) → COCCC(=O)C(Br)C(O)(Br)NC(C)=O | -7.3 | 4.2 |
| O=CN(CCC(=O)O)CC(F)F + ClCl (chlorine) → O=CN(CC(F)F)CC(Cl)C(=O)O + Cl (hydrogen chloride) | -24.8 | -24.4 |
| O=CN(CCC(=O)O)CC(F)F + C (methane) → CCC(=O)O (propionic acid) + CN(C=O)CC(F)F | 3.9 | 0.5 |
| O=CN(CCC(=O)O)CC(F)F + OO (hydrogen peroxide) → O=C(O)CCN(CC(F)F)C(=O)O + O (water) | -82.9 | -81.7 |
| O=CN(CCC(=O)O)CC(F)F + O (water) → O=C(O)CCNCC(F)F + O=CO (formic acid) | 7.0 | 5.2 |
| O=CN(CCC(=O)O)CC(F)F + CO (methanol) → COC(=O)CCN(C=O)CC(F)F + O (water) | -5.5 | -4.0 |
| O=CN(CCC(=O)O)CC(F)F + CN (methylamine) → CNC(=O)CCN(C=O)CC(F)F + O (water) | -8.4 | -7.3 |
| O=CN(CCC(=O)O)CC(F)F → CCN(C=O)CC(F)F + O=C=O (carbon dioxide) | -6.7 | -18.2 |
| O=CN(CCC(=O)O)CC(F)F + C (methane) → CC(=O)O (acetic acid) + CCN(C=O)CC(F)F | 2.4 | -1.1 |